# Heats of reaction, calculated (gas phase, 298.15 K, machine-learned potential, ±3 kJ/mol)

reaction                                                                                                                     type                                                 heat of reaction (kJ/mol)  Gibbs energy of reaction (kJ/mol)
CC(C)(C)C1CC([N+](=O)[O-])CO1 + methane (C) → isobutane (CC(C)C) + CC1CC([N+](=O)[O-])CO1                                    exchange of groups with methane                      18.1                       7.5
CC(C)(C)C1CC([N+](=O)[O-])CO1 + 3 hydrogen ([H][H]) → CC(C)(C)C1CC(N)CO1 + 2 water (O)                                       reduction of the nitro group with hydrogen           -434.0                     -420.1
CC(C)(C)C1CC([N+](=O)[O-])CO1 + chlorine (ClCl) → CC(C)(C)C1CC([N+](=O)[O-])C(Cl)O1 + hydrogen chloride (Cl)                 chlorination of a saturated carbon                   -138.3                     -135.4
CC(C)(C)C1CC([N+](=O)[O-])CO1 + methane (C) → ethane (CC) + CC(C)C1CC([N+](=O)[O-])CO1                                       exchange of groups with methane                      18.5                       11.2
CC(C)(C)C1CC([N+](=O)[O-])CO1 + chlorine (ClCl) → CC(C)(C)C1CC(Cl)([N+](=O)[O-])CO1 + hydrogen chloride (Cl)                 chlorination of a saturated carbon                   -106.7                     -103.2
CC(=O)NC1=NCCO1 + water (O) → acetic acid (CC(=O)O) + NC1=NCCO1                                                              hydrolysis of the C(=O)-N bond                       -5.1                       -11.0
CC(=O)NC1=NCCO1 + chlorine (ClCl) → O=C(CCl)NC1=NCCO1 + hydrogen chloride (Cl)                                               chlorination of a saturated carbon                   -97.7                      -93.1
CC(=O)NC1=NCCO1 + methane (C) → ethane (CC) + O=CNC1=NCCO1                                                                   exchange of groups with methane                      35.2                       31.9
CC(=O)NC1=NCCO1 + chlorine (ClCl) → CC(=O)NC1=NCC(Cl)O1 + hydrogen chloride (Cl)                                             chlorination of a saturated carbon                   -131.5                     -127.2
CC(=O)NC1=NCCO1 + hydrogen ([H][H]) → CC(=O)NC1NCCO1                                                                         hydrogenation of the C=N bond                        -44.5                      -8.2
CSC1CC(Cl)CCC1C1CC1 + hydrogen peroxide (OO) → CS(=O)C1CC(Cl)CCC1C1CC1 + water (O)                                           oxidation of the sulfur atom with hydrogen peroxide  -205.3                     -197.1
CSC1CC(Cl)CCC1C1CC1 + chlorine (ClCl) → CSC1CC(Cl)(Cl)CCC1C1CC1 + hydrogen chloride (Cl)                                     chlorination of a saturated carbon                   -122.2                     -117.9
CSC1CC(Cl)CCC1C1CC1 → CSC1CC=CCC1C1CC1 + hydrogen chloride (Cl)                                                              loss of hydrogen chloride                            68.7                       22.6
CSC1CC(Cl)CCC1C1CC1 + hydrogen ([H][H]) → CCCC1CCC(Cl)CC1SC                                                                  opening of the three-membered ring with hydrogen     -147.3                     -115.6
CSC1CC(Cl)CCC1C1CC1 → CSC1C=CCCC1C1CC1 + hydrogen chloride (Cl)                                                              loss of hydrogen chloride                            65.5                       20.4
CSC1CC(Cl)CCC1C1CC1 + chlorine (ClCl) → CSC1CC(Cl)CCC1C1CC1Cl + hydrogen chloride (Cl)                                       chlorination of a saturated carbon                   -118.6                     -115.5
CSC1CC(Cl)CCC1C1CC1 + water (O) → CSC1CC(O)CCC1C1CC1 + hydrogen chloride (Cl)                                                exchange of chlorine for hydroxyl                    25.7                       27.5
CSC1CC(Cl)CCC1C1CC1 + hydrogen ([H][H]) → CSC1CC(Cl)CCC1C(C)C                                                                opening of the three-membered ring with hydrogen     -151.5                     -117.0
C=CC(CO)NC=CCCO → C=CC=CNC(C=C)CO + water (O)                                                                                loss of water                                        22.0                       -26.8
C=CC(CO)NC=CCCO + hydrogen bromide (Br) → OCCC=CNC(CO)CCBr                                                                   addition of hydrogen bromide to the C=C bond         -69.2                      -25.6
C=CC(CO)NC=CCCO + methane (C) → C=CC(C)NC=CCCO + methanol (CO)                                                               exchange of groups with methane                      32.8                       21.7
C=CC(CO)NC=CCCO + 1,3-butadiene (C=CC=C) → C=CC(CO)NC1CC=CCC1CCO                                                             Diels-Alder reaction with 1,3-butadiene              -135.6                     -73.1
C=CC(CO)NC=CCCO + hydrogen ([H][H]) → CCC(CO)NC=CCCO                                                                         hydrogenation of the C=C bond                        -129.8                     -93.8
C=CC(CO)NC=CCCO + water (O) → CC(O)C(CO)NC=CCCO                                                                              addition of water to the C=C bond                    -51.5                      -4.3
C=CC(CO)NC=CCCO + hydrogen chloride (Cl) → C=CC(CO)NC(Cl)CCCO                                                                addition of hydrogen chloride to the C=C bond        -55.5                      -12.1
C=CC(CO)NC=CCCO + bromine (BrBr) → C=CC(CO)NC(Br)C(Br)CCO                                                                    addition of bromine to the C=C bond                  -116.8                     -68.9
O=[N+]([O-])NC1CC(Cc2ccccc2)CO1 + chlorine (ClCl) → O=[N+]([O-])NC1CC(Cc2ccccc2)C(Cl)O1 + hydrogen chloride (Cl)             chlorination of a saturated carbon                   -147.6                     -143.8
O=[N+]([O-])NC1CC(Cc2ccccc2)CO1 + chlorine (ClCl) → O=[N+]([O-])NC1CC(Cc2cccc(Cl)c2)CO1 + hydrogen chloride (Cl)             chlorination of the aromatic ring                    -122.1                     -118.6
O=[N+]([O-])NC1CC(Cc2ccccc2)CO1 + chlorine (ClCl) → O=[N+]([O-])NC1(Cl)CC(Cc2ccccc2)CO1 + hydrogen chloride (Cl)             chlorination of a saturated carbon                   -128.9                     -125.8
O=[N+]([O-])NC1CC(Cc2ccccc2)CO1 + methane (C) → CC1COC(N[N+](=O)[O-])C1 + toluene (Cc1ccccc1)                                exchange of groups with methane                      12.9                       -1.1
O=[N+]([O-])NC1CC(Cc2ccccc2)CO1 + nitric acid (O[N+](=O)[O-]) → O=[N+]([O-])NC1CC(Cc2ccccc2[N+](=O)[O-])CO1 + water (O)      nitration of the aromatic ring with nitric acid      -114.6                     -107.6
O=[N+]([O-])NC1CC(Cc2ccccc2)CO1 + nitric acid (O[N+](=O)[O-]) → O=[N+]([O-])NC1CC(Cc2cccc([N+](=O)[O-])c2)CO1 + water (O)    nitration of the aromatic ring with nitric acid      -127.0                     -118.1
O=[N+]([O-])NC1CC(Cc2ccccc2)CO1 + chlorine (ClCl) → O=[N+]([O-])NC1CC(Cc2ccc(Cl)cc2)CO1 + hydrogen chloride (Cl)             chlorination of the aromatic ring                    -120.5                     -118.4
CC(C)(C)c1ccc2nc(C(=O)O)[nH]c2c1 + methane (C) → ethane (CC) + CC(C)c1ccc2nc(C(=O)O)[nH]c2c1                                 exchange of groups with methane                      16.0                       9.0
CC(C)(C)c1ccc2nc(C(=O)O)[nH]c2c1 + chlorine (ClCl) → CC(C)(C)c1cc2[nH]c(C(=O)O)nc2cc1Cl + hydrogen chloride (Cl)             chlorination of the aromatic ring                    -101.6                     -98.4
CC(C)(C)c1ccc2nc(C(=O)O)[nH]c2c1 + nitric acid (O[N+](=O)[O-]) → CC(C)(C)c1cc2[nH]c(C(=O)O)nc2cc1[N+](=O)[O-] + water (O)    nitration of the aromatic ring with nitric acid      -91.3                      -84.7
CC(C)(C)c1ccc2nc(C(=O)O)[nH]c2c1 + nitric acid (O[N+](=O)[O-]) → CC(C)(C)c1cc([N+](=O)[O-])c2nc(C(=O)O)[nH]c2c1 + water (O)  nitration of the aromatic ring with nitric acid      -107.8                     -102.0
CC(C)(C)c1ccc2nc(C(=O)O)[nH]c2c1 + methane (C) → Cc1nc2ccc(C(C)(C)C)cc2[nH]1 + formic acid (O=CO)                            exchange of groups with methane                      35.1                       23.1
CC(C)(C)c1ccc2nc(C(=O)O)[nH]c2c1 + chlorine (ClCl) → CC(C)(CCl)c1ccc2nc(C(=O)O)[nH]c2c1 + hydrogen chloride (Cl)             chlorination of a saturated carbon                   -118.6                     -115.0
CC(C)(C)c1ccc2nc(C(=O)O)[nH]c2c1 + methylamine (CN) → CNC(=O)c1nc2ccc(C(C)(C)C)cc2[nH]1 + water (O)                          condensation of the acid with methylamine            -45.7                      -43.5
CC(C)(C)c1ccc2nc(C(=O)O)[nH]c2c1 + chlorine (ClCl) → CC(C)(C)c1cc(Cl)c2nc(C(=O)O)[nH]c2c1 + hydrogen chloride (Cl)           chlorination of the aromatic ring                    -118.2                     -116.1
Cc1ccc(C=CC=NC2CO2)cc1 + chlorine (ClCl) → Cc1ccc(C=CC=NC2OC2Cl)cc1 + hydrogen chloride (Cl)                                 chlorination of a saturated carbon                   -126.8                     -122.9
Cc1ccc(C=CC=NC2CO2)cc1 + hydrogen chloride (Cl) → Cc1ccc(C(Cl)CC=NC2CO2)cc1                                                  addition of hydrogen chloride to the C=C bond        -32.6                      13.9
Cc1ccc(C=CC=NC2CO2)cc1 + chlorine (ClCl) → ClCc1ccc(C=CC=NC2CO2)cc1 + hydrogen chloride (Cl)                                 chlorination of a saturated carbon                   -112.9                     -108.0
Cc1ccc(C=CC=NC2CO2)cc1 + hydrogen ([H][H]) → Cc1ccc(C=CCNC2CO2)cc1                                                           hydrogenation of the C=N bond                        -71.0                      -35.6
Cc1ccc(C=CC=NC2CO2)cc1 + nitric acid (O[N+](=O)[O-]) → Cc1ccc(C=CC=NC2CO2)c([N+](=O)[O-])c1 + water (O)                      nitration of the aromatic ring with nitric acid      -109.3                     -102.6
Cc1ccc(C=CC=NC2CO2)cc1 + water (O) → Cc1ccc(CC(O)C=NC2CO2)cc1                                                                addition of water to the C=C bond                    -28.0                      22.7
Cc1ccc(C=CC=NC2CO2)cc1 + bromine (BrBr) → Cc1ccc(C(Br)C(Br)C=NC2CO2)cc1                                                      addition of bromine to the C=C bond                  -86.6                      -37.0
Cc1ccc(C=CC=NC2CO2)cc1 + methane (C) → C=Cc1ccc(C)cc1 + CC=NC1CO1                                                            exchange of groups with methane                      37.1                       26.2
O=CCC=CCOP(=O)(O)O + 1,3-butadiene (C=CC=C) → O=CCC1CC=CCC1COP(=O)(O)O                                                       Diels-Alder reaction with 1,3-butadiene              -157.9                     -96.6
O=CCC=CCOP(=O)(O)O + hydrogen bromide (Br) → O=CCCC(Br)COP(=O)(O)O                                                           addition of hydrogen bromide to the C=C bond         -70.4                      -26.0
O=CCC=CCOP(=O)(O)O + chlorine (ClCl) → O=CCC=CC(Cl)OP(=O)(O)O + hydrogen chloride (Cl)                                       chlorination of a saturated carbon                   -109.2                     -108.5
O=CCC=CCOP(=O)(O)O + water (O) → O=P(O)(O)OCC=CCC(O)O                                                                        hydration of the carbonyl group                      -37.1                      16.6
O=CCC=CCOP(=O)(O)O + water (O) → O=CCC=CCO + phosphoric acid (O=P(O)(O)O)                                                    hydrolysis of the phosphate                          33.8                       18.7
O=CCC=CCOP(=O)(O)O + hydrogen cyanide (C#N) → N#CC(O)CC=CCOP(=O)(O)O                                                         addition of hydrogen cyanide to the carbonyl group   -77.2                      -26.8
O=CCC=CCOP(=O)(O)O + hydroxylamine (NO) → O=P(O)(O)OCC=CCC=NO + water (O)                                                    oxime formation                                      -46.4                      -41.1
O=CCC=CCOP(=O)(O)O + methane (C) → formaldehyde (C=O) + CCC=CCOP(=O)(O)O                                                     exchange of groups with methane                      65.4                       49.5